Binding of pairs of molecules (calculated, gas phase, best geometry found, against the relaxed molecules far apart, ±0.004 eV):

| pair | energy gained on contact (eV) | closest contact |
| --- | --- | --- |
| NCC(N)=O with CC | 0.119 | H···H 2.41 Å |
| F[C@@H]1CCN1 with COC=O | 0.180 | N···H 2.47 Å |
| N[C@@H](O)C[SiH3] with CC(C)=O | 0.274 | H···O 2.17 Å |
| N=C[N+](=O)[O-] with NC=O | 0.364 | N···H 2.12 Å |
| O=[N+]([O-])CS with F | 0.372 | O···H 1.72 Å |
| CN with NC(N)=O | 0.389 | N···H 2.01 Å |
| C1CCOC1 with Oc1ccccc1 | 0.405 | O···H 1.81 Å |
| O=C(O)/C=C/F with Oc1ccccc1 | 0.473 | H···O 1.84 Å |

19
NCC(N)=O and CC, energy gained on contact 0.119 eV
N -0.400 2.017 -0.854
C -1.217 1.218 0.055
C -0.500 0.876 1.351
N 0.623 1.591 1.583
O -0.934 0.024 2.104
H 0.212 1.417 -1.391
H -0.983 2.510 -1.514
H -1.574 0.274 -0.358
H -2.096 1.796 0.341
H 0.868 2.324 0.941
H 1.097 1.477 2.459
C 0.890 -1.410 -1.059
C 0.333 -2.471 -0.119
H 1.369 -0.606 -0.500
H 1.632 -1.828 -1.738
H 0.099 -0.974 -1.671
H -0.164 -3.264 -0.676
H -0.385 -2.043 0.579
H 1.129 -2.927 0.466

19
F[C@@H]1CCN1 and COC=O, energy gained on contact 0.180 eV
F -0.649 -0.431 3.410
C -0.375 -0.344 2.041
C 0.692 -1.362 1.645
C 1.695 -0.195 1.773
N 0.537 0.732 1.739
H -1.339 -0.317 1.542
H 0.800 -2.191 2.337
H 0.567 -1.714 0.626
H 2.394 -0.051 0.952
H 2.235 -0.197 2.720
H 0.527 1.504 2.391
C -1.200 0.614 -3.624
O -0.594 1.324 -2.537
C -0.457 0.610 -1.418
O -0.799 -0.536 -1.288
H -0.591 -0.244 -3.898
H -2.192 0.270 -3.342
H -1.256 1.323 -4.441
H 0.006 1.206 -0.628

24
N[C@@H](O)C[SiH3] and CC(C)=O, energy gained on contact 0.274 eV
N -0.363 1.313 -0.945
C -0.524 0.894 0.431
O 0.501 -0.039 0.734
C -0.462 2.109 1.350
Si 1.017 3.226 1.039
H -0.936 2.122 -1.145
H -0.653 0.566 -1.566
H -1.446 0.334 0.606
H 1.316 0.348 0.399
H -1.377 2.699 1.243
H -0.436 1.757 2.382
H 0.815 4.090 -0.138
H 2.248 2.431 0.843
H 1.217 4.093 2.219
C -0.871 -3.047 0.178
C -0.515 -2.217 -1.023
C 0.897 -2.333 -1.528
O -1.328 -1.492 -1.562
H -1.946 -3.053 0.327
H -0.495 -4.064 0.073
H -0.382 -2.600 1.045
H 1.599 -2.356 -0.696
H 1.126 -1.508 -2.195
H 0.997 -3.273 -2.073